Calculated geometry and vibrations (isolated molecules, Å, at the energy minimum)

O=C(c1csc(/N=N/[C@]23CCNC[C@H]2CCCN3)c1)n1ncnn1, C14H18N8OS:

42
O=C(c1csc(/N=N/[C@]23CCNC[C@H]2CCCN3)c1)n1ncnn1
O -4.664 -1.413 4.166
C -3.559 -0.987 3.987
C -2.907 -0.895 2.673
C -3.539 -1.501 1.609
S -2.720 -1.289 0.138
C -1.494 -0.355 0.931
N -0.399 0.195 0.258
N -0.387 -0.058 -0.961
C 0.762 0.589 -1.681
C 0.196 1.922 -2.176
C 1.085 2.555 -3.240
N 1.350 1.668 -4.366
C 1.931 0.413 -3.908
C 1.094 -0.329 -2.863
C 1.781 -1.604 -2.374
C 2.989 -1.289 -1.497
C 2.572 -0.383 -0.352
N 1.934 0.825 -0.880
C -1.713 -0.226 2.272
N -2.815 -0.529 5.142
N -3.398 -0.369 6.328
C -2.371 -0.027 7.075
N -1.200 0.013 6.383
N -1.497 -0.308 5.162
H -4.459 -2.059 1.662
H -0.800 1.742 -2.590
H 0.074 2.586 -1.314
H 0.623 3.469 -3.613
H 2.045 2.825 -2.799
H 0.482 1.479 -4.855
H 2.082 -0.239 -4.770
H 2.914 0.646 -3.498
H 0.138 -0.596 -3.324
H 2.074 -2.213 -3.232
H 1.065 -2.194 -1.795
H 3.414 -2.210 -1.096
H 3.768 -0.799 -2.080
H 1.910 -0.938 0.324
H 3.441 -0.070 0.225
H 1.691 1.443 -0.116
H -1.045 0.311 2.923
H -2.450 0.199 8.122

Vibrational wavenumbers, cm⁻¹: 12, 21, 36, 47, 49, 90, 105, 134, 153, 159, 179, 193, 217, 236, 255, 306, 316, 328, 340, 355, 365, 375, 422, 459, 476, 487, 509, 541, 572, 574, 586, 592, 622, 680, 683, 716, 731, 745, 770, 791, 806, 835, 843, 852, 875, 883, 886, 905, 911, 912, 935, 954, 989, 997, 1015, 1019, 1020, 1035, 1045, 1057, 1103, 1132, 1142, 1143, 1158, 1173, 1181, 1192, 1195, 1200, 1211, 1226, 1242, 1249, 1278, 1306, 1317, 1322, 1336, 1347, 1363, 1366, 1373, 1374, 1387, 1394, 1403, 1414, 1414, 1468, 1474, 1486, 1490, 1494, 1498, 1502, 1504, 1519, 1523, 1548, 1579, 1792, 2985, 3019, 3020, 3032, 3045, 3050, 3051, 3070, 3070, 3086, 3094, 3102, 3103, 3248, 3271, 3297, 3499, 3529
Zero-point energy: 210.7 kcal/mol
Entropy at 298.15 K (vibrations below 60 cm^-1 counted as 60): 615.5 J/(mol K)
Rotational constants (GHz): 0.519, 0.093, 0.087

O=C(c1csc(/N=N/[C@]23CCNC[C@@H]2CCCN3)c1)n1ncnn1, C14H18N8OS:

42
O=C(c1csc(/N=N/[C@]23CCNC[C@@H]2CCCN3)c1)n1ncnn1
O -2.601 -4.887 -2.555
C -2.752 -3.977 -1.790
C -1.712 -2.998 -1.442
C -0.419 -3.270 -1.831
S 0.671 -2.035 -1.423
C -0.612 -1.104 -0.721
N -0.409 0.154 -0.146
N 0.782 0.519 -0.174
C 0.983 1.892 0.403
C 0.806 2.864 -0.763
C 1.849 2.636 -1.848
N 3.182 2.748 -1.264
C 3.411 1.737 -0.234
C 2.429 1.958 0.906
C 2.619 1.014 2.084
C 1.623 1.369 3.183
C 0.201 1.346 2.644
N 0.086 2.225 1.478
C -1.821 -1.733 -0.794
N -4.046 -3.821 -1.163
N -5.123 -4.468 -1.605
C -6.022 -4.107 -0.715
N -5.520 -3.284 0.245
N -4.269 -3.112 -0.051
H -0.092 -4.158 -2.347
H -0.202 2.751 -1.170
H 0.908 3.871 -0.359
H 1.680 1.659 -2.321
H 1.745 3.400 -2.617
H 3.879 2.660 -1.990
H 4.427 1.855 0.144
H 3.307 0.712 -0.615
H 2.566 2.984 1.257
H 3.644 1.082 2.455
H 2.464 -0.019 1.756
H 1.703 0.674 4.020
H 1.845 2.370 3.559
H -0.496 1.708 3.399
H -0.077 0.310 2.413
H -0.866 2.210 1.133
H -2.725 -1.306 -0.397
H -7.046 -4.429 -0.745

Vibrational wavenumbers, cm⁻¹: 11, 28, 36, 48, 53, 78, 100, 138, 152, 157, 180, 212, 225, 251, 257, 308, 321, 328, 331, 360, 370, 391, 416, 444, 455, 486, 520, 544, 552, 570, 582, 593, 622, 636, 684, 716, 732, 746, 779, 798, 808, 833, 841, 861, 874, 881, 897, 905, 909, 913, 926, 952, 977, 989, 1020, 1021, 1045, 1046, 1076, 1087, 1127, 1132, 1144, 1153, 1166, 1178, 1188, 1196, 1205, 1209, 1211, 1216, 1222, 1242, 1276, 1290, 1297, 1316, 1318, 1325, 1356, 1359, 1364, 1380, 1387, 1396, 1415, 1416, 1432, 1470, 1479, 1486, 1489, 1497, 1501, 1504, 1511, 1515, 1522, 1545, 1580, 1794, 2962, 2976, 2981, 3018, 3038, 3039, 3044, 3070, 3076, 3084, 3086, 3092, 3105, 3248, 3267, 3297, 3524, 3538
Zero-point energy: 210.6 kcal/mol
Entropy at 298.15 K (vibrations below 60 cm^-1 counted as 60): 615.4 J/(mol K)
Rotational constants (GHz): 0.481, 0.102, 0.093

O=C(c1csc2ccccc12)[C@H](CO)[C@H]1CC[C@H]1[N+](=O)[O-], C15H15NO4S:

36
O=C(c1csc2ccccc12)[C@H](CO)[C@H]1CC[C@H]1[N+](=O)[O-]
O -1.871 0.333 0.070
C -0.787 -0.210 0.259
C -0.162 -1.033 -0.783
C 1.066 -1.628 -0.653
S 1.563 -2.498 -2.035
C 0.099 -2.096 -2.872
C -0.238 -2.487 -4.169
C -1.450 -2.062 -4.680
C -2.310 -1.266 -3.910
C -1.975 -0.881 -2.625
C -0.748 -1.297 -2.083
C -0.109 -0.022 1.607
C -1.076 -0.469 2.715
O -2.197 0.373 2.848
C 0.265 1.437 1.817
C 1.013 1.831 3.108
C 1.863 2.810 2.268
C 1.383 2.118 0.977
N 2.391 1.155 0.453
O 2.586 1.139 -0.752
O 2.946 0.413 1.257
H 1.738 -1.577 0.188
H 0.431 -3.100 -4.755
H -1.736 -2.346 -5.683
H -3.252 -0.945 -4.330
H -2.637 -0.267 -2.036
H 0.783 -0.641 1.690
H -1.378 -1.505 2.526
H -0.551 -0.444 3.669
H -2.556 0.494 1.960
H -0.629 2.048 1.699
H 1.615 1.011 3.493
H 0.407 2.252 3.906
H 1.487 3.830 2.302
H 2.937 2.809 2.431
H 1.091 2.718 0.124

Vibrational wavenumbers, cm⁻¹: 15, 24, 46, 67, 92, 108, 118, 123, 136, 175, 201, 217, 235, 245, 261, 288, 349, 373, 404, 422, 437, 456, 491, 509, 513, 559, 570, 592, 644, 708, 722, 738, 739, 754, 765, 769, 788, 831, 839, 877, 880, 884, 907, 917, 958, 969, 970, 991, 1005, 1011, 1042, 1060, 1080, 1088, 1115, 1135, 1146, 1164, 1173, 1188, 1214, 1227, 1235, 1242, 1266, 1271, 1282, 1285, 1299, 1336, 1344, 1346, 1374, 1399, 1407, 1420, 1454, 1463, 1472, 1496, 1498, 1517, 1532, 1596, 1602, 1641, 1680, 3005, 3084, 3088, 3089, 3094, 3108, 3143, 3155, 3163, 3186, 3196, 3208, 3240, 3241, 3739
Zero-point energy: 176.6 kcal/mol
Entropy at 298.15 K (vibrations below 60 cm^-1 counted as 60): 579.3 J/(mol K)
Rotational constants (GHz): 0.499, 0.202, 0.168

O=C(c1csc2ccccc12)[C@H](CO)[C@@H]1CC[C@H]1[N+](=O)[O-], C15H15NO4S:

36
O=C(c1csc2ccccc12)[C@H](CO)[C@@H]1CC[C@H]1[N+](=O)[O-]
O 0.702 1.129 -0.850
C 0.336 0.083 -0.342
C 1.306 -0.965 0.034
C 0.951 -2.157 0.606
S 2.276 -3.188 0.938
C 3.395 -2.026 0.303
C 4.782 -2.173 0.232
C 5.517 -1.137 -0.312
C 4.882 0.024 -0.776
C 3.509 0.170 -0.704
C 2.738 -0.869 -0.155
C -1.147 -0.182 -0.118
C -1.682 -1.024 -1.286
O -2.916 -1.632 -0.976
C -1.853 1.146 0.078
C -1.474 1.950 1.346
C -2.960 2.327 1.534
C -3.313 1.182 0.587
N -4.370 1.467 -0.431
O -5.077 2.443 -0.278
O -4.463 0.687 -1.378
H -0.043 -2.495 0.847
H 5.264 -3.072 0.591
H 6.592 -1.225 -0.382
H 5.478 0.821 -1.198
H 3.021 1.062 -1.061
H -1.274 -0.781 0.787
H -0.980 -1.828 -1.505
H -1.758 -0.395 -2.178
H -3.605 -0.986 -1.168
H -1.748 1.767 -0.812
H -1.116 1.289 2.135
H -0.766 2.761 1.208
H -3.382 2.286 2.533
H -3.201 3.285 1.081
H -3.621 0.257 1.071

Vibrational wavenumbers, cm⁻¹: 11, 21, 27, 44, 76, 96, 106, 124, 154, 173, 197, 201, 204, 242, 286, 312, 331, 372, 384, 422, 443, 464, 491, 494, 510, 569, 575, 583, 608, 670, 712, 724, 738, 754, 758, 778, 802, 812, 825, 853, 880, 891, 927, 944, 954, 971, 972, 999, 1006, 1041, 1042, 1069, 1079, 1093, 1118, 1136, 1141, 1157, 1169, 1185, 1206, 1207, 1234, 1245, 1260, 1270, 1272, 1287, 1297, 1327, 1345, 1358, 1391, 1402, 1410, 1426, 1450, 1460, 1491, 1496, 1510, 1512, 1534, 1598, 1601, 1641, 1712, 3026, 3051, 3067, 3087, 3093, 3098, 3108, 3147, 3162, 3186, 3196, 3208, 3238, 3239, 3748
Zero-point energy: 176.3 kcal/mol
Entropy at 298.15 K (vibrations below 60 cm^-1 counted as 60): 586.2 J/(mol K)
Rotational constants (GHz): 0.700, 0.134, 0.124

O=C(c1n[nH]nc1NO)c1ncnn1/C(Cl)=C/[C@]1(O)CCCSC1, C12H14ClN7O3S:

38
O=C(c1n[nH]nc1NO)c1ncnn1/C(Cl)=C/[C@]1(O)CCCSC1
O 0.070 -1.090 -1.849
C 0.178 -2.117 -1.196
C 1.388 -2.930 -1.223
N 1.641 -3.895 -0.323
N 2.852 -4.273 -0.621
N 3.445 -3.672 -1.656
C 2.529 -2.796 -2.048
N 2.768 -1.863 -3.043
O 1.698 -1.819 -3.980
C -0.942 -2.554 -0.323
N -1.368 -3.789 -0.145
C -2.477 -3.613 0.618
N -2.754 -2.359 0.930
N -1.760 -1.681 0.317
C -1.650 -0.276 0.419
Cl -2.919 0.565 -0.385
C -0.613 0.272 1.045
C -0.221 1.720 1.155
O 0.995 1.693 1.893
C -1.277 2.536 1.913
C -0.885 3.998 2.101
C -0.631 4.711 0.781
S 0.731 3.962 -0.144
C 0.042 2.296 -0.244
H 3.316 -5.001 -0.107
H 3.591 -2.108 -3.577
H 1.113 -1.155 -3.589
H -3.096 -4.426 0.955
H 0.080 -0.416 1.513
H 1.452 2.522 1.697
H -2.224 2.478 1.373
H -1.424 2.064 2.884
H 0.006 4.068 2.727
H -1.689 4.510 2.633
H -1.524 4.697 0.153
H -0.347 5.750 0.940
H 0.779 1.680 -0.760
H -0.872 2.312 -0.834

Vibrational wavenumbers, cm⁻¹: 10, 20, 25, 42, 64, 75, 96, 108, 116, 151, 162, 177, 187, 191, 221, 226, 248, 272, 289, 327, 335, 367, 391, 396, 415, 438, 458, 465, 484, 501, 511, 562, 570, 594, 612, 668, 677, 685, 698, 709, 723, 755, 761, 785, 813, 842, 849, 861, 868, 882, 908, 915, 940, 962, 983, 994, 1019, 1045, 1065, 1090, 1099, 1116, 1146, 1182, 1202, 1203, 1215, 1241, 1262, 1278, 1292, 1300, 1307, 1322, 1328, 1333, 1345, 1373, 1386, 1397, 1403, 1412, 1457, 1465, 1469, 1486, 1495, 1496, 1515, 1537, 1570, 1577, 1701, 1710, 3039, 3041, 3054, 3069, 3084, 3105, 3112, 3130, 3179, 3275, 3559, 3667, 3721, 3725
Zero-point energy: 177.2 kcal/mol
Entropy at 298.15 K (vibrations below 60 cm^-1 counted as 60): 645.3 J/(mol K)
Rotational constants (GHz): 0.298, 0.136, 0.110

O=C(c1nc(Cl)ncc1NS(=O)(=O)C1CCC1)[N+](=O)[O-], C9H9ClN4O5S:

29
O=C(c1nc(Cl)ncc1NS(=O)(=O)C1CCC1)[N+](=O)[O-]
O 2.781 -0.053 -0.073
C 2.357 0.746 -0.853
C 1.184 0.614 -1.740
N 1.035 1.591 -2.644
C -0.008 1.494 -3.435
Cl -0.226 2.743 -4.588
N -0.923 0.518 -3.441
C -0.767 -0.447 -2.552
C 0.298 -0.458 -1.627
N 0.467 -1.485 -0.703
S -0.779 -2.017 0.271
O -1.883 -2.333 -0.574
O -0.175 -2.992 1.113
C -1.193 -0.594 1.228
C -2.082 -0.842 2.467
C -1.204 0.182 3.221
C -0.103 -0.017 2.154
N 3.037 2.088 -0.957
O 2.532 2.968 -0.283
O 4.026 2.150 -1.656
H -1.492 -1.248 -2.551
H 1.346 -1.459 -0.197
H -1.616 0.140 0.543
H -1.936 -1.851 2.848
H -3.142 -0.638 2.356
H -0.944 -0.049 4.250
H -1.627 1.183 3.173
H 0.602 -0.793 2.450
H 0.436 0.858 1.800

Vibrational wavenumbers, cm⁻¹: 13, 21, 42, 49, 67, 82, 104, 115, 120, 146, 165, 212, 249, 256, 264, 294, 309, 359, 367, 396, 429, 442, 456, 500, 520, 564, 598, 612, 670, 688, 721, 746, 764, 774, 785, 821, 838, 861, 881, 908, 935, 944, 965, 983, 1017, 1030, 1059, 1123, 1163, 1195, 1204, 1215, 1247, 1249, 1264, 1271, 1282, 1286, 1321, 1334, 1373, 1408, 1410, 1440, 1460, 1480, 1492, 1516, 1583, 1615, 1626, 1807, 3074, 3084, 3087, 3093, 3135, 3147, 3160, 3220, 3515
Zero-point energy: 124.4 kcal/mol
Entropy at 298.15 K (vibrations below 60 cm^-1 counted as 60): 588.4 J/(mol K)
Rotational constants (GHz): 0.406, 0.205, 0.166